**Conformers (computed, gas phase, atoms numbered as in the SMILES, hydrogens last, ±0.4 kJ/mol)**

CC(=O)CC(=O)C(O)O

conformer: shape | ΔE (kJ/mol)
- 1: C1-C2-C4-C5 -164°; C2-C4-C5-O6 110°; C4-C5-C7-O8 92°; C5-C7-O8-H16 -48°; C5-C7-O9-H17 175°; hydrogen bond O8-H···O3 1.85 Å | 0.00
- 2: C1-C2-C4-C5 177°; C2-C4-C5-O6 120°; C4-C5-C7-O8 -27°; C5-C7-O8-H16 174°; C5-C7-O9-H17 -49°; hydrogen bond O9-H···O3 1.89 Å | 0.02
- 3: C1-C2-C4-C5 -163°; C2-C4-C5-O6 87°; C4-C5-C7-O8 168°; C5-C7-O8-H16 1°; C5-C7-O9-H17 51°; hydrogen bond O8-H···O6 2.02 Å; hydrogen bond O9-H···O3 2.12 Å | 2.56
- 4: C1-C2-C4-C5 -173°; C2-C4-C5-O6 -121°; C4-C5-C7-O8 176°; C5-C7-O8-H16 -14°; C5-C7-O9-H17 173°; hydrogen bond O8-H···O6 2.05 Å | 4.18
- 5: C1-C2-C4-C5 174°; C2-C4-C5-O6 -106°; C4-C5-C7-O8 -179°; C5-C7-O8-H16 -4°; C5-C7-O9-H17 87°; hydrogen bond O8-H···O6 1.99 Å | 5.92

COc1cc(C2CC2)on1

- 1: C1-O2-C3-C4 -180°; C4-C5-C6-C7 69° | 0.00
- 2: C1-O2-C3-C4 180°; C4-C5-C6-C7 34° | 0.25
- 3: C1-O2-C3-C4 0°; C4-C5-C6-C7 -9° | 16.72

COC(=O)CC[C@@H](Cl)C(F)F

- 1: C1-O2-C3-O4 0°; O2-C3-C5-C6 179°; C3-C5-C6-C7 66°; C5-C6-C7-Cl8 61°; C6-C7-C9-F10 -53° | 0.00
- 2: C1-O2-C3-O4 -1°; O2-C3-C5-C6 -177°; C3-C5-C6-C7 65°; C5-C6-C7-Cl8 59°; C6-C7-C9-F10 173° | 1.84
- 3: C1-O2-C3-O4 0°; O2-C3-C5-C6 -174°; C3-C5-C6-C7 179°; C5-C6-C7-Cl8 64°; C6-C7-C9-F10 57° | 5.02
- 4: C1-O2-C3-O4 -2°; O2-C3-C5-C6 -168°; C3-C5-C6-C7 84°; C5-C6-C7-Cl8 -180°; C6-C7-C9-F10 69° | 7.61